Interaction energies, calculated (gas phase, molecules kept rigid in the shapes that they have in contact, zero with the same shapes far apart, from a machine-learned potential, ±0.1 kcal/mol)

CSCOCN and Fc1ccccc1 (fluorobenzene), C···C:

distance (Å)  interaction energy (kcal/mol)
3.04          -1.7
3.24          -3.9
3.44          -4.5
3.64          -4.2
3.84          -3.6
4.14          -2.8
4.44          -2.0
4.94          -1.2
5.44          -0.7
6.44          -0.3
7.44          -0.2
9.44          0.0

NC(=O)C1CC1 and CO (methanol), O···H:

distance (Å)  interaction energy (kcal/mol)
1.45          -4.2
1.65          -9.9
1.85          -11.1
2.05          -10.4
2.25          -9.1
2.55          -6.8
2.85          -5.0
3.35          -2.9
3.85          -1.8
4.85          -0.8
5.85          -0.4
7.85          -0.2

CC(=S)S and CN (methylamine), S···N:

distance (Å)  interaction energy (kcal/mol)
3.06          -3.2
3.26          -5.4
3.46          -5.9
3.66          -5.6
3.86          -5.0
4.16          -4.0
4.46          -3.1
4.96          -2.0
5.46          -1.3
6.46          -0.7
7.46          -0.4
9.46          -0.2

NC(=O)CF and O=c1cc[nH]c(=O)[nH]1 (uracil), H···O:

distance (Å)  interaction energy (kcal/mol)
1.50          -4.0
1.70          -9.7
1.90          -10.9
2.10          -10.3
2.30          -9.0
2.60          -6.9
2.90          -5.2
3.40          -3.3
3.90          -2.2
4.90          -1.1
5.90          -0.6
7.90          -0.3

BrBr (bromine) and C=CC=O (acrolein), Br···O:

distance (Å)  interaction energy (kcal/mol)
2.27          -1.2
2.47          -4.6
2.67          -5.3
2.87          -5.0
3.07          -4.2
3.37          -3.1
3.67          -2.2
4.17          -1.2
4.67          -0.7
5.67          -0.3
6.67          -0.1
8.67          0.0

OCCCBr and S (hydrogen sulfide), O···S:

distance (Å)  interaction energy (kcal/mol)
3.09          -1.6
3.29          -3.3
3.49          -3.7
3.69          -3.5
3.89          -3.0
4.19          -2.3
4.49          -1.7
4.99          -1.0
5.49          -0.6
6.49          -0.2
7.49          -0.1
9.49          0.0